# Bonds broken and formed (calculated, isolated molecules, 298.15 K, bond dissociation enthalpies in kJ/mol, ±3 kJ/mol)

NC(C(=O)OCCO)c1ccccc1 + CCl → C + NC(Cl)(C(=O)OCCO)c1ccccc1
Broken: H-C in NC(C(=O)OCCO)c1ccccc1 310.8, C-Cl in CCl 349.7
Formed: H-C in C 438.0, C-Cl in NC(Cl)(C(=O)OCCO)c1ccccc1 251.5
ΔH = 660.5 - 689.5 = -29.0 kJ/mol